Conformers of CN[C@H]1CN([C@@](C)(C(=O)OC)c2ccn(C(F)F)n2)CN1C=O (calculated, gas phase, atoms numbered as in the SMILES, hydrogens last, ±0.4 kJ/mol)

conformer	shape	energy above the lowest (kJ/mol)
1	C1-N2-C3-C4 -173°; C4-N5-C6-C7 -60°; N5-C6-C8-O9 -140°; C6-C8-O10-C11 177°; N5-C6-C12-C13 -49°	0.00
2	C1-N2-C3-C4 -61°; C4-N5-C6-C7 -57°; N5-C6-C8-O9 14°; C6-C8-O10-C11 -176°; N5-C6-C12-C13 -54°	0.92
3	C1-N2-C3-C4 71°; C4-N5-C6-C7 64°; N5-C6-C8-O9 5°; C6-C8-O10-C11 -177°; N5-C6-C12-C13 -53°	7.24
4	C1-N2-C3-C4 80°; C4-N5-C6-C7 172°; N5-C6-C8-O9 10°; C6-C8-O10-C11 -176°; N5-C6-C12-C13 61°	7.29
5	C1-N2-C3-C4 75°; C4-N5-C6-C7 -173°; N5-C6-C8-O9 -85°; C6-C8-O10-C11 -174°; N5-C6-C12-C13 -172°	8.09